Computed tautomeric equilibria (gas phase, 298.15 K, from a machine-learned potential, ±0.7 kcal/mol):

tautomer A: tautomer B | ΔH (A to B) (kcal/mol) | ΔG (A to B) (kcal/mol)
CCc1nc2ccc(S(C)(=O)=O)cc2[nH]1: CC=C1Nc2ccc(S(C)(=O)=O)cc2N1 | 20.2 | 19.2
CCc1nc2ccc(S(C)(=O)=O)cc2[nH]1: CCc1nc2cc(S(C)(=O)=O)ccc2[nH]1 | 0.5 | 0.4